Reaction enthalpies from bond strengths, calculated (gas phase, 298.15 K, bond dissociation enthalpies in kcal/mol, machine-learned potential, ±0.6 kcal/mol)

NCc1cccc([N+](=O)[O-])c1C1CC1 + C → CN + Cc1cccc([N+](=O)[O-])c1C1CC1: ΔH 3.7 kcal/mol
  broken: N-C in NCc1cccc([N+](=O)[O-])c1C1CC1 73.3, C-H in C 104.7
  formed: N-C in CN 84.2, C-H in Cc1cccc([N+](=O)[O-])c1C1CC1 90.1

O=C(O)c1cccc(O)c1Cl + [H][H] → O=Cc1cccc(O)c1Cl + O: ΔH 1.6 kcal/mol
  broken: C-O in O=C(O)c1cccc(O)c1Cl 106.9, H-H in [H][H] 104.1
  formed: C-H in O=Cc1cccc(O)c1Cl 90.8, O-H in O 118.6

O=[N+]([O-])c1cccc(Br)c1CO + N → NO + Cc1c(Br)cccc1[N+](=O)[O-]: ΔH 35.6 kcal/mol
  broken: O-C in O=[N+]([O-])c1cccc(Br)c1CO 82.7, N-H in N 107.2
  formed: O-N in NO 63.6, C-H in Cc1c(Br)cccc1[N+](=O)[O-] 90.7